Conformers (computed, gas phase, atoms numbered as in the SMILES, hydrogens last, from a machine-learned potential, ±0.1 kcal/mol)

NCC(=O)/C=C\CC1CC1

conformer: shape, relative energy (kcal/mol)
1: H11-N1-C2-C3 56°; N1-C2-C3-O4 -1°; C2-C3-C5-C6 -167°; C5-C6-C7-C8 -107°; C6-C7-C8-C9 82°, 0.00
2: H11-N1-C2-C3 -58°; N1-C2-C3-O4 -1°; C2-C3-C5-C6 -164°; C5-C6-C7-C8 -95°; C6-C7-C8-C9 -81°, 0.31
3: H11-N1-C2-C3 -57°; N1-C2-C3-O4 0°; C2-C3-C5-C6 164°; C5-C6-C7-C8 -139°; C6-C7-C8-C9 -82°, 0.32

NCC(=O)/C=C/CC=O

1: H10-N1-C2-C3 -55°; N1-C2-C3-O4 1°; C2-C3-C5-C6 0°; C5-C6-C7-C8 -128°; C6-C7-C8-O9 -4°, 0.00
2: H10-N1-C2-C3 -143°; N1-C2-C3-O4 12°; C2-C3-C5-C6 0°; C5-C6-C7-C8 128°; C6-C7-C8-O9 4°, 0.74
3: H10-N1-C2-C3 -59°; N1-C2-C3-O4 0°; C2-C3-C5-C6 -1°; C5-C6-C7-C8 -109°; C6-C7-C8-O9 -112°, 0.76
4: H10-N1-C2-C3 -55°; N1-C2-C3-O4 1°; C2-C3-C5-C6 -178°; C5-C6-C7-C8 108°; C6-C7-C8-O9 120°, 0.77
5: H10-N1-C2-C3 -59°; N1-C2-C3-O4 -2°; C2-C3-C5-C6 0°; C5-C6-C7-C8 120°; C6-C7-C8-O9 -129°, 1.11

NCC(=O)/C=C\CC=O

1: H10-N1-C2-C3 54°; N1-C2-C3-O4 -1°; C2-C3-C5-C6 180°; C5-C6-C7-C8 -180°; C6-C7-C8-O9 0°, 0.00
2: H10-N1-C2-C3 58°; N1-C2-C3-O4 1°; C2-C3-C5-C6 163°; C5-C6-C7-C8 85°; C6-C7-C8-O9 119°, 0.59
3: H10-N1-C2-C3 -55°; N1-C2-C3-O4 2°; C2-C3-C5-C6 -179°; C5-C6-C7-C8 -72°; C6-C7-C8-O9 -11°, 0.85

NCC(=O)/C=C\CCO

1: H10-N1-C2-C3 -60°; N1-C2-C3-O4 -2°; C2-C3-C5-C6 -155°; C5-C6-C7-C8 -96°; C6-C7-C8-O9 59°; hydrogen bond O9-H···O4 1.96 Å, 0.00
2: H10-N1-C2-C3 -55°; N1-C2-C3-O4 1°; C2-C3-C5-C6 165°; C5-C6-C7-C8 86°; C6-C7-C8-O9 179°, 2.04
3: H10-N1-C2-C3 -167°; N1-C2-C3-O4 -131°; C2-C3-C5-C6 154°; C5-C6-C7-C8 96°; C6-C7-C8-O9 -60°; hydrogen bond O9-H···O4 1.95 Å, 2.13
4: H10-N1-C2-C3 -58°; N1-C2-C3-O4 0°; C2-C3-C5-C6 -166°; C5-C6-C7-C8 -91°; C6-C7-C8-O9 -62°, 2.17